Bonds broken and formed, computed (gas phase, 298.15 K, bond dissociation enthalpies in kJ/mol, from a machine-learned potential, ±2 kJ/mol)

CCCC=CC(C)=O + chloromethane (CCl) → CCCC=CC(=O)CC + hydrogen chloride (Cl)
Broken: C-H in CCCC=CC(C)=O 403, C-Cl in chloromethane (CCl) 350
Formed: C-C in CCCC=CC(=O)CC 352, H-Cl in hydrogen chloride (Cl) 431
ΔH = 753 - 783 = -30 kJ/mol